Bond dissociation enthalpy by substituent (calculated, gas phase, 298.15 K, machine-learned potential, ±0.02 eV):

substituent: molecule, product, bond dissociation enthalpy (eV)
H: CC(CF)CC=O, CC(CF)C[C]=O + [H], 3.883
chloromethyl: O=CCC(CF)CCCl, O=[C]CC(CF)CCCl + [H], 3.886
phenoxy: O=CCC(CF)COc1ccccc1, O=[C]CC(CF)COc1ccccc1 + [H], 3.894
difluoromethyl: O=CCC(CF)CC(F)F, O=[C]CC(CF)CC(F)F + [H], 3.896
trifluoromethyl: O=CCC(CF)CC(F)(F)F, O=[C]CC(CF)CC(F)(F)F + [H], 3.904
2-hydroxyethyl: O=CCC(CF)CCCO, O=[C]CC(CF)CCCO + [H], 3.931

2-thienyl: O=C(O)CC(=O)Cc1cccs1, O=[C]CC(=O)O + [CH2]c1cccs1, 3.080
4-(trifluoromethyl)phenyl: O=C(O)CC(=O)Cc1ccc(C(F)(F)F)cc1, O=[C]CC(=O)O + [CH2]c1ccc(C(F)(F)F)cc1, 3.175
formyl: O=CCC(=O)CC(=O)O, [CH2]C=O + O=[C]CC(=O)O, 3.357
dimethylamino: CN(C)CC(=O)CC(=O)O, [CH2]N(C)C + O=[C]CC(=O)O, 3.375
methoxycarbonyl: COC(=O)CC(=O)CC(=O)O, [CH2]C(=O)OC + O=[C]CC(=O)O, 3.507
carbamoyl: NC(=O)CC(=O)CC(=O)O, [CH2]C(N)=O + O=[C]CC(=O)O, 3.563
cyclopropyl: O=C(O)CC(=O)CC1CC1, O=[C]CC(=O)O + [CH2]C1CC1, 3.579
acetoxy: CC(=O)OCC(=O)CC(=O)O, [CH2]OC(C)=O + O=[C]CC(=O)O, 3.630
tert-butyl: CC(C)(C)CC(=O)CC(=O)O, [CH2]C(C)(C)C + O=[C]CC(=O)O, 3.699
methyl: CCC(=O)CC(=O)O, [CH2]C + O=[C]CC(=O)O, 3.701
dihydroxyboryl: O=C(O)CC(=O)CB(O)O, O=[C]CC(=O)O + [CH2]B(O)O, 3.708
ethyl: CCCC(=O)CC(=O)O, [CH2]CC + O=[C]CC(=O)O, 3.720
H: CC(=O)CC(=O)O, [CH3] + O=[C]CC(=O)O, 3.729
isopropyl: CC(C)CC(=O)CC(=O)O, [CH2]C(C)C + O=[C]CC(=O)O, 3.731
2-hydroxyethyl: O=C(O)CC(=O)CCCO, O=[C]CC(=O)O + [CH2]CCO, 3.777
hydroxymethyl: O=C(O)CC(=O)CCO, O=[C]CC(=O)O + [CH2]CO, 3.794

carbamoyl: CC(C)N1CCOC(C(N)=O)C1, CC(C)N1[CH]COC(C(N)=O)C1 + [H], 3.974
bromo: CC(C)N1CCOC(Br)C1, CC(C)N1[CH]COC(Br)C1 + [H], 3.980
chloro: CC(C)N1CCOC(Cl)C1, CC(C)N1[CH]COC(Cl)C1 + [H], 3.983
acetyl: CC(=O)C1CN(C(C)C)CCO1, CC(=O)C1CN(C(C)C)[CH]CO1 + [H], 3.984
tert-butyl: CC(C)N1CCOC(C(C)(C)C)C1, CC(C)N1[CH]COC(C(C)(C)C)C1 + [H], 3.985
isopropyl: CC(C)C1CN(C(C)C)CCO1, CC(C)C1CN(C(C)C)[CH]CO1 + [H], 3.986
methyl: CC1CN(C(C)C)CCO1, CC1CN(C(C)C)[CH]CO1 + [H], 3.986
ethyl: CCC1CN(C(C)C)CCO1, CCC1CN(C(C)C)[CH]CO1 + [H], 3.986
amino: CC(C)N1CCOC(N)C1, CC(C)N1[CH]COC(N)C1 + [H], 3.987
hydroxymethyl: CC(C)N1CCOC(CO)C1, CC(C)N1[CH]COC(CO)C1 + [H], 3.987
carboxy: CC(C)N1CCOC(C(=O)O)C1, CC(C)N1[CH]COC(C(=O)O)C1 + [H], 3.987
benzyl: CC(C)N1CCOC(Cc2ccccc2)C1, CC(C)N1[CH]COC(Cc2ccccc2)C1 + [H], 3.988
phenyl: CC(C)N1CCOC(c2ccccc2)C1, CC(C)N1[CH]COC(c2ccccc2)C1 + [H], 3.988
H: CC(C)N1CCOCC1, CC(C)N1[CH]COCC1 + [H], 3.989
fluoro: CC(C)N1CCOC(F)C1, CC(C)N1[CH]COC(F)C1 + [H], 3.989
dimethylamino: CC(C)N1CCOC(N(C)C)C1, CC(C)N1[CH]COC(N(C)C)C1 + [H], 3.989
aminomethyl: CC(C)N1CCOC(CN)C1, CC(C)N1[CH]COC(CN)C1 + [H], 3.990
vinyl: C=CC1CN(C(C)C)CCO1, C=CC1CN(C(C)C)[CH]CO1 + [H], 3.990
formyl: CC(C)N1CCOC(C=O)C1, CC(C)N1[CH]COC(C=O)C1 + [H], 3.990
cyclopropyl: CC(C)N1CCOC(C2CC2)C1, CC(C)N1[CH]COC(C2CC2)C1 + [H], 3.991
acetoxy: CC(=O)OC1CN(C(C)C)CCO1, CC(=O)OC1CN(C(C)C)[CH]CO1 + [H], 3.993
methylthio: CSC1CN(C(C)C)CCO1, CSC1CN(C(C)C)[CH]CO1 + [H], 3.994
ethynyl: C#CC1CN(C(C)C)CCO1, C#CC1CN(C(C)C)[CH]CO1 + [H], 3.998
trifluoromethyl: CC(C)N1CCOC(C(F)(F)F)C1, CC(C)N1[CH]COC(C(F)(F)F)C1 + [H], 4.005
cyano: CC(C)N1CCOC(C#N)C1, CC(C)N1[CH]COC(C#N)C1 + [H], 4.007
mercapto: CC(C)N1CCOC(S)C1, CC(C)N1[CH]COC(S)C1 + [H], 4.011
methylsulfonyl: CC(C)N1CCOC(S(C)(=O)=O)C1, CC(C)N1[CH]COC(S(C)(=O)=O)C1 + [H], 4.017
methoxycarbonyl: COC(=O)C1CN(C(C)C)CCO1, COC(=O)C1CN(C(C)C)[CH]CO1 + [H], 4.021
methoxy: COC1CN(C(C)C)CCO1, COC1CN(C(C)C)[CH]CO1 + [H], 4.031
hydroxy: CC(C)N1CCOC(O)C1, CC(C)N1[CH]COC(O)C1 + [H], 4.045
acetamido: CC(=O)NC1CN(C(C)C)CCO1, CC(=O)NC1CN(C(C)C)[CH]CO1 + [H], 4.055
nitro: CC(C)N1CCOC([N+](=O)[O-])C1, CC(C)N1[CH]COC([N+](=O)[O-])C1 + [H], 4.154